Calculated conformers (gas phase, atoms numbered as in the SMILES, hydrogens last, ±0.4 kJ/mol)

**N#Cc1nnccc1NC(=O)Nc1nnno1**

| conformer | shape | ΔE (kJ/mol) |
| --- | --- | --- |
| 1 | C7-C8-N9-C10 -1°; C8-N9-C10-O11 0°; N9-C10-N12-C13 0°; C10-N12-C13-N14 0°; hydrogen bond N9-H···N14 1.92 Å | 0.00 |
| 2 | C7-C8-N9-C10 -1°; C8-N9-C10-O11 0°; N9-C10-N12-C13 1°; C10-N12-C13-N14 180° | 12.65 |
| 3 | C7-C8-N9-C10 -127°; C8-N9-C10-O11 -2°; N9-C10-N12-C13 -6°; C10-N12-C13-N14 0°; hydrogen bond N9-H···N14 1.93 Å | 18.37 |
| 4 | C7-C8-N9-C10 1°; C8-N9-C10-O11 0°; N9-C10-N12-C13 -180°; C10-N12-C13-N14 180° | 23.12 |
| 5 | C7-C8-N9-C10 0°; C8-N9-C10-O11 0°; N9-C10-N12-C13 180°; C10-N12-C13-N14 0° | 30.80 |

**O=S(=O)(Nc1cncc2n[nH]cc12)C1Cc2ccccc2C1**

| conformer | shape | ΔE (kJ/mol) |
| --- | --- | --- |
| 1 | O1-S2-N4-C5 47°; S2-N4-C5-C6 -34°; O1-S2-C14-C15 -53° | 0.00 |
| 2 | O1-S2-N4-C5 -175°; S2-N4-C5-C6 -60°; O1-S2-C14-C15 -62° | 12.84 |

**CC(=O)OCNC(=O)[C@@H](N)C1CC1**

| conformer | shape | ΔE (kJ/mol) |
| --- | --- | --- |
| 1 | C1-C2-O4-C5 -178°; C2-O4-C5-N6 -70°; O4-C5-N6-C7 -92°; C5-N6-C7-O8 -3°; N6-C7-C9-N10 -28° | 0.00 |
| 2 | C1-C2-O4-C5 180°; C2-O4-C5-N6 68°; O4-C5-N6-C7 91°; C5-N6-C7-O8 6°; N6-C7-C9-N10 -90° | 10.80 |
| 3 | C1-C2-O4-C5 -179°; C2-O4-C5-N6 -67°; O4-C5-N6-C7 -92°; C5-N6-C7-O8 -6°; N6-C7-C9-N10 -22° | 14.36 |
| 4 | C1-C2-O4-C5 -179°; C2-O4-C5-N6 174°; O4-C5-N6-C7 -85°; C5-N6-C7-O8 -6°; N6-C7-C9-N10 10° | 14.93 |
| 5 | C1-C2-O4-C5 179°; C2-O4-C5-N6 -180°; O4-C5-N6-C7 89°; C5-N6-C7-O8 5°; N6-C7-C9-N10 18° | 15.14 |

**COC(=O)c1c(Cl)c([C@@H](CO)B(O)O)cc(P(C)C)c1CN**

| conformer | shape | ΔE (kJ/mol) |
| --- | --- | --- |
| 1 | C1-O2-C3-O4 3°; O2-C3-C5-C6 74°; C6-C8-C9-C10 85°; C8-C9-C10-O11 71°; C9-C10-O11-H29 -173°; hydrogen bond O14-H···O11 1.90 Å | 0.00 |
| 2 | C1-O2-C3-O4 4°; O2-C3-C5-C6 70°; C6-C8-C9-C10 107°; C8-C9-C10-O11 -55°; C9-C10-O11-H29 -57° | 6.97 |
| 3 | C1-O2-C3-O4 7°; O2-C3-C5-C6 -118°; C6-C8-C9-C10 -74°; C8-C9-C10-O11 -179°; C9-C10-O11-H29 -179°; hydrogen bond O14-H···O11 1.90 Å | 8.15 |
| 4 | C1-O2-C3-O4 -1°; O2-C3-C5-C6 110°; C6-C8-C9-C10 -78°; C8-C9-C10-O11 -63°; C9-C10-O11-H29 170° | 18.25 |
| 5 | C1-O2-C3-O4 0°; O2-C3-C5-C6 -103°; C6-C8-C9-C10 117°; C8-C9-C10-O11 -62°; C9-C10-O11-H29 57° | 23.81 |